Bond strengths of C#CCC(=O)CC#N (computed, gas phase, 298.15 K, ±1.9 kJ/mol)

bond	radicals formed	bond dissociation enthalpy (kJ/mol)
C-C	C#C[CH2] + N#CC[C]=O	308
C-C	C#CC[C]=O + [CH2]C#N	316
C-H	C#C[CH]C(=O)CC#N + hydrogen atom ([H])	356
C-H	C#CCC(=O)[CH]C#N + hydrogen atom ([H])	378
C-C	C#CCC([CH2])=O + [C]#N	467
C-C	[C]#C + [CH2]C(=O)CC#N	489
C-H	[C]#CCC(=O)CC#N + hydrogen atom ([H])	560